# Calculated proton affinities of CNC1CCCCSC1 (isolated molecules, 298.15 K, ±2 kJ/mol)

{"ion_formed": "C[NH2+]C1CCCCSC1", "atom": "N", "proton_affinity_kj_per_mol": 971}
{"ion_formed": "CNC1CCCC[SH+]C1", "atom": "S", "proton_affinity_kj_per_mol": 872}